Conformers (computed, gas phase, atoms numbered as in the SMILES, hydrogens last, from a machine-learned potential, ±0.004 eV)

C(=C\[C@@]1(CC2CCCCC2)CNCN1)/c1cccs1

conformer	shape	ΔE (eV)
1	C1-C2-C3-C4 116°; C2-C3-C4-C5 -59°; C3-C4-C5-C6 -145°; C2-C1-C15-C16 8°; C4 on C5 equatorial	0.000
2	C1-C2-C3-C4 112°; C2-C3-C4-C5 43°; C3-C4-C5-C6 -176°; C2-C1-C15-C16 3°; C4 on C5 equatorial	0.013
3	C1-C2-C3-C4 146°; C2-C3-C4-C5 -73°; C3-C4-C5-C6 70°; C2-C1-C15-C16 179°; C4 on C5 equatorial	0.022
4	C1-C2-C3-C4 112°; C2-C3-C4-C5 42°; C3-C4-C5-C6 -175°; C2-C1-C15-C16 -177°; C4 on C5 axial	0.031
5	C1-C2-C3-C4 119°; C2-C3-C4-C5 159°; C3-C4-C5-C6 -177°; C2-C1-C15-C16 -8°; C4 on C5 equatorial	0.083

C(=C\[C@@]12CC[C@@H]1C2)/c1ccnc2ccccc12

conformer	shape	ΔE (eV)
1	C1-C2-C3-C4 145°; C2-C1-C8-C9 36°	0.000
2	C1-C2-C3-C4 -125°; C2-C1-C8-C9 34°	0.020
3	C1-C2-C3-C4 -123°; C2-C1-C8-C9 -35°	0.031

C(=C/[C@@]12CCC[C@H]1CCCCN2)/C1CCCC1

conformer	shape	ΔE (eV)
1	C1-C2-C3-C4 75°; C2-C1-C13-C14 -130°	0.000
2	C1-C2-C3-C4 68°; C2-C1-C13-C14 -122°	0.035
3	C1-C2-C3-C4 76°; C2-C1-C13-C14 -136°	0.058
4	C1-C2-C3-C4 109°; C2-C1-C13-C14 -114°	0.062
5	C1-C2-C3-C4 73°; C2-C1-C13-C14 -132°	0.114